**Calculated electron affinities of radicals (gas phase, 298.15 K, ±2 kJ/mol)**

radical: anion | electron affinity (kJ/mol)
CCCOC(=O)[CH]C#N: CCCOC(=O)[CH-]C#N | 270.6